# Computed bond strengths (isolated molecules, 298.15 K, ±0.02 eV)

## CCc1cc(CN)cc(OC)n1

bond	radicals formed	bond dissociation enthalpy (eV)
C-C	methyl radical ([CH3]) + [CH2]c1cc(CN)cc(OC)n1	3.392
C-C	ethyl radical ([CH2]C) + COc1cc(CN)c[c]n1	4.323
C-C	CCc1c[c]cc(OC)n1 + [CH2]N	4.133
C-N	[CH2]c1cc(CC)nc(OC)c1 + amino radical ([NH2])	3.229
C-O	CCc1cc(CN)c[c]n1 + methoxy radical (C[O])	4.514
C-O	CCc1cc(CN)cc([O])n1 + methyl radical ([CH3])	3.131
C-H	[CH2]Cc1cc(CN)cc(OC)n1 + hydrogen atom ([H])	4.431
C-H	C[CH]c1cc(CN)cc(OC)n1 + hydrogen atom ([H])	3.771
C-H	CCc1[c]c(CN)cc(OC)n1 + hydrogen atom ([H])	4.944
C-H	CCc1cc([CH]N)cc(OC)n1 + hydrogen atom ([H])	3.447
N-H	CCc1cc(C[NH])cc(OC)n1 + hydrogen atom ([H])	4.342
C-H	CCc1cc(CN)[c]c(OC)n1 + hydrogen atom ([H])	4.982
C-H	[CH2]Oc1cc(CN)cc(CC)n1 + hydrogen atom ([H])	4.255

## CCc1cc(CN)cc(S(C)(=O)=O)n1

bond	radicals formed	bond dissociation enthalpy (eV)
C-C	methyl radical ([CH3]) + [CH2]c1cc(CN)cc(S(C)(=O)=O)n1	3.449
C-C	ethyl radical ([CH2]C) + CS(=O)(=O)c1cc(CN)c[c]n1	4.367
C-C	CCc1c[c]cc(S(C)(=O)=O)n1 + [CH2]N	4.175
C-N	[CH2]c1cc(CC)nc(S(C)(=O)=O)c1 + amino radical ([NH2])	3.239
C-S	CCc1cc(CN)c[c]n1 + C[S](=O)=O	3.359
C-S	CCc1cc(CN)cc([S](=O)=O)n1 + methyl radical ([CH3])	3.154
C-H	[CH2]Cc1cc(CN)cc(S(C)(=O)=O)n1 + hydrogen atom ([H])	4.424
C-H	C[CH]c1cc(CN)cc(S(C)(=O)=O)n1 + hydrogen atom ([H])	3.831
C-H	CCc1[c]c(CN)cc(S(C)(=O)=O)n1 + hydrogen atom ([H])	4.940
C-H	CCc1cc([CH]N)cc(S(C)(=O)=O)n1 + hydrogen atom ([H])	3.403
N-H	CCc1cc(C[NH])cc(S(C)(=O)=O)n1 + hydrogen atom ([H])	4.337
C-H	CCc1cc(CN)[c]c(S(C)(=O)=O)n1 + hydrogen atom ([H])	5.026
C-H	[CH2]S(=O)(=O)c1cc(CN)cc(CC)n1 + hydrogen atom ([H])	4.541

## CCc1cc(Cl)cc(NC(C)=O)n1

bond	radicals formed	bond dissociation enthalpy (eV)
C-C	methyl radical ([CH3]) + [CH2]c1cc(Cl)cc(NC(C)=O)n1	3.439
C-C	ethyl radical ([CH2]C) + CC(=O)Nc1cc(Cl)c[c]n1	4.344
C-Cl	CCc1c[c]cc(NC(C)=O)n1 + chlorine atom ([Cl])	4.181
C-N	CCc1cc(Cl)c[c]n1 + CC([NH])=O	4.801
C-N	CCc1cc(Cl)cc([NH])n1 + acetyl radical (C[C]=O)	3.806
C-C	CCc1cc(Cl)cc(N[C]=O)n1 + methyl radical ([CH3])	3.851
C-H	[CH2]Cc1cc(Cl)cc(NC(C)=O)n1 + hydrogen atom ([H])	4.423
C-H	C[CH]c1cc(Cl)cc(NC(C)=O)n1 + hydrogen atom ([H])	3.812
C-H	CCc1[c]c(Cl)cc(NC(C)=O)n1 + hydrogen atom ([H])	5.015
C-H	CCc1cc(Cl)[c]c(NC(C)=O)n1 + hydrogen atom ([H])	5.027
N-H	CCc1cc(Cl)cc([N]C(C)=O)n1 + hydrogen atom ([H])	4.557
C-H	[CH2]C(=O)Nc1cc(Cl)cc(CC)n1 + hydrogen atom ([H])	4.246